Tautomers (computed, isolated molecules, 298.15 K, ±0.17 to 0.4 kcal/mol)

tautomer A: tautomer B; ΔH (A to B) (kcal/mol); ΔG (A to B) (kcal/mol)
NC=CN: N=CCN; 1.1; 0.7
NC=O (formamide): N=CO; 11.0; 11.6
N=C=[N+]([O-])O: N=C[N+](=O)[O-]; -38.9; -38.2
C#CCC=NC=CO: C#CCC=NCC=O; 0.3; -0.7
C=C(O)C=NC=C(C)C: C=C(C)C=NCC(C)=O; -1.9; -2.6
CC(=O)C=NC=C(C)C: C=C(C)C=NCC(C)=O; 3.6; 3.9
C=C(C)C=NCC(=C)O: C=C(C)C=NCC(C)=O; -10.1; -10.9
C=C(C)C=NC=C(C)O: C=C(C)C=NCC(C)=O; -0.2; -1.0
C=CC=NC=C(C)O: C=CC=NCC(C)=O; 0.0; -0.8
C=CC=NCC(=C)O: C=CC=NCC(C)=O; -11.7; -12.2
C=C(O)C=NC=CC: C=CC=NCC(C)=O; -1.6; -2.5
CC=CN=CC(C)=O: C=CC=NCC(C)=O; 3.6; 3.8